## Tautomers (calculated, gas phase, 298.15 K, ±0.03 eV)

tautomer A: tautomer B; ΔH (A to B) (eV); ΔG (A to B) (eV)
- CC(=O)Oc1ccc(F)c(C(N)=O)c1: CC(=O)Oc1ccc(F)c(C(=N)O)c1; 0.564; 0.581
- CC(=O)Oc1ccc(F)c(C(N)=O)c1: C=C(O)Oc1ccc(F)c(C(=N)O)c1; 1.632; 1.671
- CC(=O)Oc1ccc(F)c(C(N)=O)c1: C=C(O)Oc1ccc(F)c(C(N)=O)c1; 1.075; 1.095